**Conformers (calculated, gas phase, atoms numbered as in the SMILES, hydrogens last, ±0.4 kJ/mol)**

**NC(=O)[C@@]1(C(=O)O)CCC[C@@H]1/C=N/c1cccnc1**

conformer	shape	ΔE (kJ/mol)
1	H20-N1-C2-O3 -168°; N1-C2-C4-C5 70°; C2-C4-C5-O6 -144°; C4-C5-O7-H22 177°; C10-C11-C12-N13 166°; hydrogen bond N1-H···N13 2.01 Å	0.00
2	H20-N1-C2-O3 -167°; N1-C2-C4-C5 70°; C2-C4-C5-O6 -142°; C4-C5-O7-H22 178°; C10-C11-C12-N13 167°; hydrogen bond N1-H···N13 1.99 Å	3.61
3	H20-N1-C2-O3 12°; N1-C2-C4-C5 72°; C2-C4-C5-O6 8°; C4-C5-O7-H22 -179°; C10-C11-C12-N13 -169°; hydrogen bond N1-H···N13 2.07 Å	8.20
4	H20-N1-C2-O3 -176°; N1-C2-C4-C5 -51°; C2-C4-C5-O6 93°; C4-C5-O7-H22 176°; C10-C11-C12-N13 -108°	8.30
5	H20-N1-C2-O3 -157°; N1-C2-C4-C5 58°; C2-C4-C5-O6 175°; C4-C5-O7-H22 -8°; C10-C11-C12-N13 166°; hydrogen bond N1-H···N13 2.04 Å	13.30

**NC(=O)[C@@]1(C(=O)O)CCC[C@@H]1/C=N\c1cccnc1**

conformer	shape	ΔE (kJ/mol)
1	H20-N1-C2-O3 9°; N1-C2-C4-C5 -165°; C2-C4-C5-O6 166°; C4-C5-O7-H22 9°; C10-C11-C12-N13 120°; hydrogen bond O7-H···O3 1.62 Å	0.00
2	H20-N1-C2-O3 10°; N1-C2-C4-C5 162°; C2-C4-C5-O6 -164°; C4-C5-O7-H22 -6°; C10-C11-C12-N13 161°; hydrogen bond O7-H···O3 1.61 Å	1.25
3	H20-N1-C2-O3 -161°; N1-C2-C4-C5 -26°; C2-C4-C5-O6 0°; C4-C5-O7-H22 179°; C10-C11-C12-N13 160°; hydrogen bond N1-H···O6 1.94 Å	3.45
4	H20-N1-C2-O3 8°; N1-C2-C4-C5 29°; C2-C4-C5-O6 -11°; C4-C5-O7-H22 178°; C10-C11-C12-N13 122°; hydrogen bond N1-H···O6 1.93 Å	7.12
5	H20-N1-C2-O3 -10°; N1-C2-C4-C5 -8°; C2-C4-C5-O6 -7°; C4-C5-O7-H22 178°; C10-C11-C12-N13 150°; hydrogen bond N1-H···O6 1.91 Å	8.41

**NC(=O)[C@@]1(C(=O)O)CCC[C@H]1/C=N\c1cccnc1**

conformer	shape	ΔE (kJ/mol)
1	H20-N1-C2-O3 -159°; N1-C2-C4-C5 -28°; C2-C4-C5-O6 -5°; C4-C5-O7-H22 171°; C10-C11-C12-N13 -135°; hydrogen bond N1-H···O6 1.94 Å	0.00
2	H20-N1-C2-O3 -9°; N1-C2-C4-C5 -30°; C2-C4-C5-O6 5°; C4-C5-O7-H22 176°; C10-C11-C12-N13 -152°; hydrogen bond N1-H···O6 1.94 Å	1.12
3	H20-N1-C2-O3 -175°; N1-C2-C4-C5 -36°; C2-C4-C5-O6 49°; C4-C5-O7-H22 -177°; C10-C11-C12-N13 -111°; hydrogen bond N1-H···O6 1.97 Å	4.08
4	H20-N1-C2-O3 -180°; N1-C2-C4-C5 40°; C2-C4-C5-O6 -63°; C4-C5-O7-H22 -180°; C10-C11-C12-N13 -120°; hydrogen bond N1-H···O6 2.08 Å	9.47

**CS/C=C/Cc1ccc(C(F)(F)F)cc1**

conformer	shape	ΔE (kJ/mol)
1	C1-S2-C3-C4 -148°; C3-C4-C5-C6 -4°; C4-C5-C6-C7 92°; C8-C9-C10-F11 -19°	0.00
2	C1-S2-C3-C4 150°; C3-C4-C5-C6 5°; C4-C5-C6-C7 87°; C8-C9-C10-F11 149°	0.02
3	C1-S2-C3-C4 145°; C3-C4-C5-C6 122°; C4-C5-C6-C7 124°; C8-C9-C10-F11 -138°	1.10
4	C1-S2-C3-C4 144°; C3-C4-C5-C6 -116°; C4-C5-C6-C7 -117°; C8-C9-C10-F11 151°	1.20
5	C1-S2-C3-C4 -180°; C3-C4-C5-C6 0°; C4-C5-C6-C7 89°; C8-C9-C10-F11 89°	1.28